Conformers of COCC(=O)SCS, computed (isolated molecules, atoms numbered as in the SMILES, hydrogens last, ±0.4 kJ/mol)

conformer: shape, energy above the lowest (kJ/mol)
- 1: C1-O2-C3-C4 83°; O2-C3-C4-O5 -165°; C3-C4-S6-C7 179°; C4-S6-C7-S8 77°; S6-C7-S8-H16 -75°, 0.0
- 2: C1-O2-C3-C4 175°; O2-C3-C4-O5 172°; C3-C4-S6-C7 -178°; C4-S6-C7-S8 76°; S6-C7-S8-H16 -73°, 2.6
- 3: C1-O2-C3-C4 -76°; O2-C3-C4-O5 4°; C3-C4-S6-C7 -179°; C4-S6-C7-S8 76°; S6-C7-S8-H16 -74°, 7.1
- 4: C1-O2-C3-C4 -84°; O2-C3-C4-O5 165°; C3-C4-S6-C7 -179°; C4-S6-C7-S8 180°; S6-C7-S8-H16 65°, 7.8
- 5: C1-O2-C3-C4 74°; O2-C3-C4-O5 2°; C3-C4-S6-C7 -177°; C4-S6-C7-S8 178°; S6-C7-S8-H16 -68°, 14.1

16
COCC(=O)SCS conformer 1, 0.0 kJ/mol
C 0.79 -1.94 1.37
O 1.63 -1.29 0.43
C 1.01 -1.11 -0.81
C 0.12 0.12 -0.87
O -0.70 0.29 -1.74
S 0.42 1.28 0.43
C -0.80 2.51 -0.07
S -2.52 2.11 0.32
H 1.35 -2.00 2.30
H 0.55 -2.95 1.03
H -0.13 -1.38 1.54
H 1.79 -0.97 -1.56
H 0.40 -1.98 -1.09
H -0.70 2.69 -1.13
H -0.56 3.42 0.48
H -2.65 1.19 -0.64

16
COCC(=O)SCS conformer 2, 2.6 kJ/mol
C 2.45 1.82 0.39
O 1.53 0.75 0.39
C 0.21 1.18 0.25
C -0.72 0.00 0.14
O -1.92 0.15 0.16
S 0.07 -1.56 -0.04
C -1.42 -2.56 -0.17
S -2.28 -2.50 -1.76
H 2.25 2.51 1.22
H 3.44 1.40 0.50
H 2.39 2.38 -0.55
H 0.08 1.79 -0.65
H -0.11 1.79 1.11
H -2.10 -2.28 0.63
H -1.10 -3.59 -0.03
H -2.77 -1.27 -1.58

16
COCC(=O)SCS conformer 3, 7.1 kJ/mol
C 1.01 0.38 2.48
O -0.30 0.83 2.18
C -0.96 0.02 1.27
C -0.49 0.20 -0.16
O 0.42 0.91 -0.50
S -1.43 -0.78 -1.31
C -0.55 -0.32 -2.82
S 1.06 -1.09 -3.06
H 1.66 0.43 1.60
H 0.99 -0.64 2.86
H 1.40 1.04 3.25
H -0.86 -1.05 1.53
H -2.02 0.27 1.31
H -0.45 0.76 -2.84
H -1.18 -0.64 -3.64
H 1.69 -0.35 -2.15

16
COCC(=O)SCS conformer 4, 7.8 kJ/mol
C -1.28 0.59 2.08
O -0.82 -0.72 1.79
C 0.56 -0.76 1.58
C 0.96 -0.41 0.15
O 2.09 -0.14 -0.16
S -0.39 -0.50 -1.00
C 0.56 -0.04 -2.48
S -0.51 -0.02 -3.93
H -2.37 0.53 2.16
H -1.02 1.29 1.28
H -0.87 0.94 3.02
H 1.11 -0.09 2.25
H 0.89 -1.78 1.76
H 1.32 -0.79 -2.66
H 1.04 0.91 -2.32
H -1.28 0.99 -3.53